# Calculated bond lengths and angles (isolated molecules, atoms numbered as in the SMILES, hydrogens last)

## C1CN[C@H]2CCCN[C@H]2SC1

bond	length (Å)
C1-C2	1.528
C2-N3	1.461
N3-C4	1.460
C4-C5	1.535
C5-C6	1.522
C6-C7	1.518
C7-N8	1.462
N8-C9	1.456
C9-S10	1.812
S10-C11	1.811
C11-C1	1.519
C9-C4	1.539

angle	value (degrees)
C2-C1-C11	115.2
C1-C2-N3	114.6
C2-N3-C4	121.5
N3-C4-C5	112.3
N3-C4-C9	117.8
C5-C4-C9	109.0
C4-C5-C6	113.0
C5-C6-C7	109.3
C6-C7-N8	109.3
C7-N8-C9	112.6
N8-C9-S10	110.5
N8-C9-C4	112.0
S10-C9-C4	113.3
C9-S10-C11	101.9

## C1CN[C@H]2CCCN[C@@H]2SC1

bond	length (Å)
C1-C2	1.530
C2-N3	1.456
N3-C4	1.452
C4-C5	1.526
C5-C6	1.523
C6-C7	1.517
C7-N8	1.460
N8-C9	1.451
C9-S10	1.816
S10-C11	1.808
C11-C1	1.526
C9-C4	1.534

angle	value (degrees)
C2-C1-C11	115.0
C1-C2-N3	117.2
C2-N3-C4	117.3
N3-C4-C5	109.2
N3-C4-C9	115.9
C5-C4-C9	108.7
C4-C5-C6	111.4
C5-C6-C7	110.2
C6-C7-N8	109.3
C7-N8-C9	112.0
N8-C9-S10	106.2
N8-C9-C4	109.7
S10-C9-C4	114.2
C9-S10-C11	98.5

## NN[C@@H]1C[C@](NO)(C(N)=O)C1

bond	length (Å)
N1-N2	1.426
N2-C3	1.459
C3-C4	1.543
C4-C5	1.554
C5-N6	1.448
N6-O7	1.427
C5-C8	1.529
C8-N9	1.345
C8=O10	1.227
C5-C11	1.549
C11-C3	1.543

angle	value (degrees)
N1-N2-C3	113.7
N2-C3-C4	110.7
N2-C3-C11	111.8
C4-C3-C11	89.5
C3-C4-C5	89.8
C4-C5-N6	111.5
C4-C5-C8	114.6
C4-C5-C11	88.8
N6-C5-C8	112.0
N6-C5-C11	112.5
C8-C5-C11	115.5
C5-N6-O7	109.1
C5-C8-N9	116.4
C5-C8-O10	120.5

## C=CC[N@]1C[C@@H]1C(=C)C

bond	length (Å)
C1=C2	1.332
C2-C3	1.495
C3-N4	1.461
N4-C5	1.459
C5-C6	1.480
C6-C7	1.488
C7=C8	1.335
C7-C9	1.501
C6-N4	1.484

angle	value (degrees)
C1-C2-C3	123.9
C2-C3-N4	110.5
C3-N4-C5	114.4
C3-N4-C6	117.7
C5-N4-C6	60.4
N4-C5-C6	60.6
C5-C6-C7	123.7
C5-C6-N4	59.0
C7-C6-N4	122.6
C6-C7-C8	123.5
C6-C7-C9	114.5
C8-C7-C9	122.0

## CO/N=C/C1CCCCCC1

bond	length (Å)
C1-O2	1.417
O2-N3	1.401
N3=C4	1.274
C4-C5	1.494
C5-C6	1.537
C6-C7	1.528
C7-C8	1.525
C8-C9	1.528
C9-C10	1.530
C10-C11	1.529
C11-C5	1.537

angle	value (degrees)
C1-O2-N3	108.1
O2-N3-C4	110.8
N3-C4-C5	120.2
C4-C5-C6	110.4
C4-C5-C11	108.6
C6-C5-C11	114.3
C5-C6-C7	112.7
C6-C7-C8	116.1
C7-C8-C9	115.9
C8-C9-C10	113.0
C9-C10-C11	115.5
C10-C11-C5	116.1

## CO/N=C\C1CCCCCC1

bond	length (Å)
C1-O2	1.419
O2-N3	1.399
N3=C4	1.278
C4-C5	1.500
C5-C6	1.538
C6-C7	1.529
C7-C8	1.529
C8-C9	1.530
C9-C10	1.530
C10-C11	1.527
C11-C5	1.528

angle	value (degrees)
C1-O2-N3	107.8
O2-N3-C4	111.4
N3-C4-C5	127.2
C4-C5-C6	109.5
C4-C5-C11	109.0
C6-C5-C11	115.0
C5-C6-C7	112.8
C6-C7-C8	115.4
C7-C8-C9	115.5
C8-C9-C10	115.4
C9-C10-C11	113.2
C10-C11-C5	116.3